**Calculated heats of reaction (gas phase, 298.15 K, ±3 kJ/mol)**

reaction	type	reaction enthalpy (kJ/mol)
CC(O)(O)c1ccc(N)cc1 → C=C(O)c1ccc(N)cc1 + O	loss of water	63.0
CC(O)(O)c1ccc(N)cc1 + ClCl → CC(O)(O)c1ccc(N)cc1Cl + Cl	chlorination of the aromatic ring	-110.7